**Acidities of CC=NC[N+](=O)[O-] (computed, gas phase, 298.15 K, machine-learned potential, ±1.8 kJ/mol)**

ion formed: atom | deprotonation enthalpy (kJ/mol)
CC=N[CH-][N+](=O)[O-]: C | 1438.5